Bond dissociation enthalpy by substituent, calculated (gas phase, 298.15 K, ±0.03 eV):

substituent: molecule | product | bond dissociation enthalpy (eV)
vinyl: C=CCc1cccc(OP(=O)(O)O)c1 | C=CCc1[c]ccc(OP(=O)(O)O)c1 + [H] | 4.923
hydroxymethyl: O=P(O)(O)Oc1cccc(CCO)c1 | O=P(O)(O)Oc1cc[c]c(CCO)c1 + [H] | 4.919
H: Cc1cccc(OP(=O)(O)O)c1 | Cc1[c]ccc(OP(=O)(O)O)c1 + [H] | 4.915
amino: NCc1cccc(OP(=O)(O)O)c1 | NCc1[c]ccc(OP(=O)(O)O)c1 + [H] | 4.915
chloro: O=P(O)(O)Oc1cccc(CCl)c1 | O=P(O)(O)Oc1cc[c]c(CCl)c1 + [H] | 4.942
trifluoromethyl: O=P(O)(O)Oc1cccc(CC(F)(F)F)c1 | O=P(O)(O)Oc1cc[c]c(CC(F)(F)F)c1 + [H] | 4.941
bromo: O=P(O)(O)Oc1cccc(CBr)c1 | O=P(O)(O)Oc1cc[c]c(CBr)c1 + [H] | 4.942

cyano: N#CCCCCCCc1ccccc1 | [CH2]C#N + [CH2]CCCCc1ccccc1 | 3.641
phenyl: c1ccc(CCCCCCc2ccccc2)cc1 | [CH2]c1ccccc1 + [CH2]CCCCc1ccccc1 | 3.414
tert-butyl: CC(C)(C)CCCCCCc1ccccc1 | [CH2]C(C)(C)C + [CH2]CCCCc1ccccc1 | 3.846
chloro: ClCCCCCCc1ccccc1 | [CH2]Cl + [CH2]CCCCc1ccccc1 | 3.840
methyl: CCCCCCCc1ccccc1 | [CH2]C + [CH2]CCCCc1ccccc1 | 3.836
methylthio: CSCCCCCCc1ccccc1 | [CH2]SC + [CH2]CCCCc1ccccc1 | 3.552
bromo: BrCCCCCCc1ccccc1 | [CH2]Br + [CH2]CCCCc1ccccc1 | 3.916
formyl: O=CCCCCCCc1ccccc1 | [CH2]C=O + [CH2]CCCCc1ccccc1 | 3.589
ethynyl: C#CCCCCCCc1ccccc1 | C#C[CH2] + [CH2]CCCCc1ccccc1 | 3.428
dimethylamino: CN(C)CCCCCCc1ccccc1 | [CH2]N(C)C + [CH2]CCCCc1ccccc1 | 3.503
isopropyl: CC(C)CCCCCCc1ccccc1 | [CH2]C(C)C + [CH2]CCCCc1ccccc1 | 3.858
hydroxy: OCCCCCCc1ccccc1 | [CH2]O + [CH2]CCCCc1ccccc1 | 3.743
vinyl: C=CCCCCCCc1ccccc1 | [CH2]C=C + [CH2]CCCCc1ccccc1 | 3.233
methylsulfonyl: CS(=O)(=O)CCCCCCc1ccccc1 | [CH2]S(C)(=O)=O + [CH2]CCCCc1ccccc1 | 4.068
carboxy: O=C(O)CCCCCCc1ccccc1 | [CH2]C(=O)O + [CH2]CCCCc1ccccc1 | 3.747
ethyl: CCCCCCCCc1ccccc1 | [CH2]CC + [CH2]CCCCc1ccccc1 | 3.835
carbamoyl: NC(=O)CCCCCCc1ccccc1 | [CH2]C(N)=O + [CH2]CCCCc1ccccc1 | 3.800
fluoro: FCCCCCCc1ccccc1 | [CH2]F + [CH2]CCCCc1ccccc1 | 3.993
acetamido: CC(=O)NCCCCCCc1ccccc1 | [CH2]NC(C)=O + [CH2]CCCCc1ccccc1 | 3.646
trifluoromethyl: FC(F)(F)CCCCCCc1ccccc1 | [CH2]C(F)(F)F + [CH2]CCCCc1ccccc1 | 4.041
aminomethyl: NCCCCCCCc1ccccc1 | [CH2]CN + [CH2]CCCCc1ccccc1 | 3.871
cyclopropyl: c1ccc(CCCCCCC2CC2)cc1 | [CH2]CCCCc1ccccc1 + [CH2]C1CC1 | 3.737
acetoxy: CC(=O)OCCCCCCc1ccccc1 | [CH2]OC(C)=O + [CH2]CCCCc1ccccc1 | 3.874
hydroxymethyl: OCCCCCCCc1ccccc1 | [CH2]CO + [CH2]CCCCc1ccccc1 | 3.856
nitro: O=[N+]([O-])CCCCCCc1ccccc1 | [CH2][N+](=O)[O-] + [CH2]CCCCc1ccccc1 | 3.964
amino: NCCCCCCc1ccccc1 | [CH2]N + [CH2]CCCCc1ccccc1 | 3.535
mercapto: SCCCCCCc1ccccc1 | [CH2]S + [CH2]CCCCc1ccccc1 | 3.609
methoxy: COCCCCCCc1ccccc1 | [CH2]OC + [CH2]CCCCc1ccccc1 | 3.721
acetyl: CC(=O)CCCCCCc1ccccc1 | [CH2]C(C)=O + [CH2]CCCCc1ccccc1 | 3.666
methoxycarbonyl: COC(=O)CCCCCCc1ccccc1 | [CH2]C(=O)OC + [CH2]CCCCc1ccccc1 | 3.723

methylthio: CSCC(C)OC(C)=O | CSC[C](C)OC(C)=O + [H] | 4.268
mercapto: CC(=O)OC(C)CS | C[C](CS)OC(C)=O + [H] | 4.255
methyl: CCC(C)OC(C)=O | CC[C](C)OC(C)=O + [H] | 4.320
aminomethyl: CC(=O)OC(C)CCN | C[C](CCN)OC(C)=O + [H] | 4.320
isopropyl: CC(=O)OC(C)CC(C)C | C[C](CC(C)C)OC(C)=O + [H] | 4.287
H: CC(=O)OC(C)C | C[C](C)OC(C)=O + [H] | 4.305
chloro: CC(=O)OC(C)CCl | C[C](CCl)OC(C)=O + [H] | 4.208
trifluoromethyl: CC(=O)OC(C)CC(F)(F)F | C[C](CC(F)(F)F)OC(C)=O + [H] | 4.262
acetoxy: CC(=O)OCC(C)OC(C)=O | C[C](COC(C)=O)OC(C)=O + [H] | 4.296
methylsulfonyl: CC(=O)OC(C)CS(C)(=O)=O | C[C](CS(C)(=O)=O)OC(C)=O + [H] | 4.220
fluoro: CC(=O)OC(C)CF | C[C](CF)OC(C)=O + [H] | 4.294
methoxycarbonyl: COC(=O)CC(C)OC(C)=O | COC(=O)C[C](C)OC(C)=O + [H] | 4.309
phenyl: CC(=O)OC(C)Cc1ccccc1 | C[C](Cc1ccccc1)OC(C)=O + [H] | 4.304
cyano: CC(=O)OC(C)CC#N | C[C](CC#N)OC(C)=O + [H] | 4.337
carbamoyl: CC(=O)OC(C)CC(N)=O | C[C](CC(N)=O)OC(C)=O + [H] | 4.220
acetyl: CC(=O)CC(C)OC(C)=O | C[C](CC(C)=O)OC(C)=O + [H] | 4.283
ethynyl: C#CCC(C)OC(C)=O | C#CC[C](C)OC(C)=O + [H] | 4.338
acetamido: CC(=O)NCC(C)OC(C)=O | C[C](CNC(C)=O)OC(C)=O + [H] | 4.277
ethyl: CCCC(C)OC(C)=O | CCC[C](C)OC(C)=O + [H] | 4.305
hydroxy: CC(=O)OC(C)CO | C[C](CO)OC(C)=O + [H] | 4.261
benzyl: CC(=O)OC(C)CCc1ccccc1 | C[C](CCc1ccccc1)OC(C)=O + [H] | 4.319
nitro: CC(=O)OC(C)C[N+](=O)[O-] | C[C](C[N+](=O)[O-])OC(C)=O + [H] | 4.237
dimethylamino: CC(=O)OC(C)CN(C)C | C[C](CN(C)C)OC(C)=O + [H] | 4.321
vinyl: C=CCC(C)OC(C)=O | C=CC[C](C)OC(C)=O + [H] | 4.321
carboxy: CC(=O)OC(C)CC(=O)O | C[C](CC(=O)O)OC(C)=O + [H] | 4.286
hydroxymethyl: CC(=O)OC(C)CCO | C[C](CCO)OC(C)=O + [H] | 4.331
methoxy: COCC(C)OC(C)=O | COC[C](C)OC(C)=O + [H] | 4.319
formyl: CC(=O)OC(C)CC=O | C[C](CC=O)OC(C)=O + [H] | 4.295
tert-butyl: CC(=O)OC(C)CC(C)(C)C | C[C](CC(C)(C)C)OC(C)=O + [H] | 4.240
amino: CC(=O)OC(C)CN | C[C](CN)OC(C)=O + [H] | 4.333
bromo: CC(=O)OC(C)CBr | C[C](CBr)OC(C)=O + [H] | 4.120
cyclopropyl: CC(=O)OC(C)CC1CC1 | C[C](CC1CC1)OC(C)=O + [H] | 4.314